Calculated conformers (isolated molecules, atoms numbered as in the SMILES, hydrogens last, ±0.4 kJ/mol)

C[P@@](CN)[C@@H]1CC[C@@H]2N[C@H](S(N)(=O)=O)N[C@@H]2C1

conformer: shape | energy above the lowest (kJ/mol)
1: C1-P2-C3-N4 55°; P2-C3-N4-H23 -69°; C1-P2-C5-C6 -169°; N9-C10-S11-N12 -62°; C10-S11-N12-H33 -62°; P2 on C5 equatorial; N9 on C8 axial; N15 on C16 equatorial | 0.0
2: C1-P2-C3-N4 -78°; P2-C3-N4-H23 -62°; C1-P2-C5-C6 -57°; N9-C10-S11-N12 -179°; C10-S11-N12-H33 -132°; P2 on C5 equatorial; N9 on C8 axial; N15 on C16 equatorial | 9.5
3: C1-P2-C3-N4 -77°; P2-C3-N4-H23 -61°; C1-P2-C5-C6 -57°; N9-C10-S11-N12 -62°; C10-S11-N12-H33 118°; P2 on C5 equatorial; N9 on C8 axial; N15 on C16 equatorial | 11.7
4: C1-P2-C3-N4 -180°; P2-C3-N4-H23 56°; C1-P2-C5-C6 -48°; N9-C10-S11-N12 -55°; C10-S11-N12-H33 -62° | 15.8
5: C1-P2-C3-N4 -179°; P2-C3-N4-H23 56°; C1-P2-C5-C6 -50°; N9-C10-S11-N12 -56°; C10-S11-N12-H33 62° | 16.5

C=C/C=C(/NC(C)=O)C(=O)C(C)(C)C

1: C1-C2-C3-C4 177°; C3-C4-N5-C6 -164°; C4-N5-C6-C7 176°; C3-C4-C9-O10 66°; C4-C9-C11-C12 -23° | 0.0
2: C1-C2-C3-C4 177°; C3-C4-N5-C6 -163°; C4-N5-C6-C7 170°; C3-C4-C9-O10 67°; C4-C9-C11-C12 -23° | 0.1
3: C1-C2-C3-C4 178°; C3-C4-N5-C6 12°; C4-N5-C6-C7 -179°; C3-C4-C9-O10 117°; C4-C9-C11-C12 130° | 10.1

C=C/C=C(\NC(C)=O)C(=O)C(C)(C)C

1: C1-C2-C3-C4 -180°; C3-C4-N5-C6 -56°; C4-N5-C6-C7 -165°; C3-C4-C9-O10 -168°; C4-C9-C11-C12 -68° | 0.0
2: C1-C2-C3-C4 177°; C3-C4-N5-C6 179°; C4-N5-C6-C7 176°; C3-C4-C9-O10 82°; C4-C9-C11-C12 -149° | 11.5
3: C1-C2-C3-C4 41°; C3-C4-N5-C6 -165°; C4-N5-C6-C7 179°; C3-C4-C9-O10 63°; C4-C9-C11-C12 97° | 16.1
4: C1-C2-C3-C4 -41°; C3-C4-N5-C6 -169°; C4-N5-C6-C7 172°; C3-C4-C9-O10 72°; C4-C9-C11-C12 -25° | 16.3

O=C(CBr)C(=O)CCc1ccccc1

1: O1-C2-C3-Br4 110°; O1-C2-C5-O6 147°; C2-C5-C7-C8 -148°; C5-C7-C8-C9 64°; C7-C8-C9-C10 73° | 0.0
2: O1-C2-C3-Br4 106°; O1-C2-C5-O6 158°; C2-C5-C7-C8 163°; C5-C7-C8-C9 -72°; C7-C8-C9-C10 -76° | 1.1
3: O1-C2-C3-Br4 -3°; O1-C2-C5-O6 142°; C2-C5-C7-C8 -99°; C5-C7-C8-C9 47°; C7-C8-C9-C10 63° | 1.4
4: O1-C2-C3-Br4 106°; O1-C2-C5-O6 155°; C2-C5-C7-C8 -73°; C5-C7-C8-C9 180°; C7-C8-C9-C10 91° | 2.4